Reaction enthalpies from bond strengths, calculated (isolated molecules, 298.15 K, bond dissociation enthalpies in kcal/mol, ±0.6 kcal/mol):

CN=C(C)c1ccccc1 + chloromethane, CCl -> methane, C + CC(=NCCl)c1ccccc1: ΔH -5.2 kcal/mol
  broken: H-C in CN=C(C)c1ccccc1 83.4, C-Cl in chloromethane, CCl 83.6
  formed: H-C in methane, C 104.7, C-Cl in CC(=NCCl)c1ccccc1 67.5

CC(=O)c1ccnc([N+](=O)[O-])c1 + water, O -> acetic acid, CC(=O)O + 2-nitropyridine, O=[N+]([O-])c1ccccn1: ΔH -7.4 kcal/mol
  broken: C-C in CC(=O)c1ccnc([N+](=O)[O-])c1 96.5, O-H in water, O 118.6
  formed: C-O in acetic acid, CC(=O)O 109.3, C-H in 2-nitropyridine, O=[N+]([O-])c1ccccn1 113.2